**Conformers (calculated, gas phase, atoms numbered as in the SMILES, hydrogens last, ±0.4 kJ/mol)**

O=C(N[C@@]12CC[C@@H]1NCS2)[C@]12NC[C@@H]1CCCO2

conformer: shape, ΔE (kJ/mol)
- 1: O1-C2-N3-C4 10°; C2-N3-C4-C5 -152°; O1-C2-C11-N12 65°; hydrogen bond N8-H···O1 2.25 Å, 0.0
- 2: O1-C2-N3-C4 7°; C2-N3-C4-C5 -150°; O1-C2-C11-N12 83°; C2 on C11 axial; N12 on C11 equatorial; C13 on C14 equatorial; hydrogen bond N8-H···O1 2.25 Å, 12.3
- 3: O1-C2-N3-C4 -7°; C2-N3-C4-C5 57°; O1-C2-C11-N12 61°, 17.7

O=C(N[C@@]12CC[C@@H]1NCS2)[C@]12NC[C@H]1CCCO2

- 1: O1-C2-N3-C4 6°; C2-N3-C4-C5 -150°; O1-C2-C11-N12 24°; hydrogen bond N8-H···O1 2.26 Å, 0.0
- 2: O1-C2-N3-C4 9°; C2-N3-C4-C5 -152°; O1-C2-C11-N12 29°; hydrogen bond N8-H···O1 2.26 Å, 2.6
- 3: O1-C2-N3-C4 10°; C2-N3-C4-C5 -152°; O1-C2-C11-N12 71°; hydrogen bond N8-H···O1 2.24 Å, 17.7
- 4: O1-C2-N3-C4 -2°; C2-N3-C4-C5 -52°; O1-C2-C11-N12 20°, 18.2